Calculated positions (pm), relaxed positions (pm), forces (nN, ±0.014) and work on the way back, half of force times distance (zJ), distorted molecules. Atoms in the order of the SMILES, hydrogens last

**CC(C)C1=CCC[C@@H]1[SiH3]**

25
positions, relaxed positions, forces, work
C -107.4 -236.6 64.1 -104.9 -236.4 66.9 3.379 0.484 2.673 8
C -110.3 -102.2 -5.5 -114.1 -103.0 -5.9 -4.298 -0.587 -1.006 9
C -155.9 -125.4 -150.6 -155.1 -125.0 -151.8 1.614 1.182 -1.968 2
C 9.7 -21.9 -0.7 13.1 -23.5 2.2 6.350 -2.111 3.194 17
C 133.3 -62.8 53.0 130.9 -62.6 52.4 -5.288 0.677 -1.874 7
C 230.6 46.1 47.7 234.3 46.6 46.4 3.393 -0.176 1.201 5
C 172.7 141.3 -51.4 172.4 145.9 -53.4 -0.621 3.213 -0.455 8
C 20.3 119.2 -42.9 20.1 120.7 -43.9 -1.073 1.117 -1.734 2
Si -62.3 236.8 79.5 -60.9 235.4 81.3 1.574 -1.211 1.428 3
H -27.9 -300.6 22.2 -29.3 -300.2 20.8 -0.684 0.198 -0.083 1
H -200.4 -288.0 63.1 -200.3 -288.9 61.8 -1.269 -0.505 -0.468 0
H -78.6 -224.2 172.6 -78.8 -222.8 171.7 -0.537 -0.085 -1.600 1
H -193.8 -43.1 39.5 -193.0 -43.6 41.5 0.772 -0.382 -0.105 0
H -80.7 -184.7 -207.6 -79.5 -184.3 -203.5 -0.637 0.440 0.786 1
H -168.1 -30.6 -208.5 -166.7 -30.9 -205.4 0.151 -0.917 0.898 2
H -249.5 -176.9 -156.9 -249.9 -178.5 -157.0 -0.887 -0.572 0.242 1
H 152.2 -158.5 96.1 149.7 -159.0 97.3 0.044 -0.678 0.342 0
H 330.9 11.5 15.2 332.3 11.3 14.3 -0.679 0.268 0.418 -1
H 245.8 92.8 147.9 247.5 92.2 145.0 -0.257 -0.357 -0.853 1
H 207.2 120.9 -152.7 206.0 121.0 -154.2 0.024 -0.218 0.027 0
H 200.3 246.9 -27.9 201.2 249.2 -33.7 -0.168 -1.033 -0.447 0
H -29.5 132.9 -141.6 -29.1 135.8 -140.3 0.530 0.190 0.766 1
H -201.3 200.6 101.8 -203.0 200.8 102.5 -0.721 -0.044 0.034 1
H 12.1 222.9 212.2 10.3 224.6 210.5 -0.652 0.180 -1.041 2
H -50.3 373.9 35.4 -53.3 375.4 34.4 -0.058 0.930 -0.374 1

Sum of the work: 72 zJ. Energy above the relaxed shape: 72 zJ

**CC(=O)C1C=COC=C1**

17
positions, relaxed positions, forces, work
C -106.8 -108.0 138.0 -107.1 -113.9 133.5 -0.277 -2.360 -4.638 17
C 11.6 -28.2 165.6 12.2 -26.9 162.5 3.359 4.400 -0.968 5
O 57.8 -0.7 275.0 51.0 -5.3 275.1 -1.088 -1.128 -0.326 6
C 85.2 39.0 40.0 83.5 37.0 42.5 -5.559 -1.717 0.017 6
C -5.9 154.4 -13.7 -0.4 149.9 -11.1 2.184 -1.985 1.461 12
C -54.4 152.4 -136.3 -51.4 149.5 -134.0 -0.284 -0.681 -0.765 0
O -34.4 49.2 -224.8 -32.3 50.7 -226.6 0.576 0.149 0.109 1
C 53.0 -49.6 -186.7 52.9 -49.4 -188.8 -0.850 -0.639 1.337 -1
C 105.2 -67.2 -64.0 109.1 -60.5 -68.8 -1.064 3.581 -2.173 15
H -174.8 -67.6 56.0 -172.3 -66.6 60.0 1.621 -0.368 1.859 6
H -157.8 -127.3 226.2 -161.2 -133.6 225.4 -1.770 -0.630 2.439 4
H -68.0 -206.1 94.9 -73.1 -207.9 90.0 -0.886 1.610 0.864 -1
H 174.3 75.4 78.1 177.2 75.6 83.2 2.787 1.280 1.178 7
H -24.9 236.1 53.6 -21.3 234.6 52.7 -0.132 0.336 -0.064 0
H -116.6 227.6 -181.6 -112.7 228.7 -173.9 -0.092 0.240 0.147 1
H 58.9 -122.5 -263.9 69.9 -118.3 -270.0 0.471 -0.478 -0.770 4
H 174.7 -144.1 -47.8 176.1 -143.7 -52.0 1.000 -1.612 0.293 0

Sum of the work: 81 zJ. Energy above the relaxed shape: 82 zJ

**O=[N+]([O-])c1ccc(/C=C/C=C/CCO)cc1**

29
positions, relaxed positions, forces, work
O 622.8 126.8 116.4 620.6 128.5 120.6 0.906 3.222 6.815 16
N 586.5 69.6 23.0 587.3 72.9 16.9 3.199 -3.803 -11.577 30
O 674.4 29.7 -70.3 665.1 29.8 -67.1 -4.974 0.931 3.947 29
C 445.9 54.2 -9.1 444.0 56.4 -8.3 -3.285 -1.804 -3.007 0
C 395.3 -4.5 -126.3 403.1 -5.1 -125.5 5.137 -2.977 -6.255 18
C 258.8 -32.6 -164.8 267.1 -20.1 -148.2 12.499 17.492 39.239 487
C 172.1 17.3 -51.8 172.4 25.0 -55.5 1.211 -0.905 -4.575 5
C 30.7 6.4 -84.1 30.5 5.2 -84.9 0.742 -2.345 -4.965 3
C -71.9 31.2 -6.2 -72.1 28.5 -1.1 -1.924 1.789 5.101 11
C -207.8 11.2 -39.0 -210.5 5.6 -37.2 -6.617 -0.100 1.662 11
C -318.6 39.4 48.3 -313.5 27.0 46.1 1.101 -5.422 -17.437 56
C -464.4 3.4 10.4 -456.4 -0.6 12.5 12.141 -5.516 1.564 61
C -496.0 -111.8 89.3 -506.9 -124.6 85.7 -8.877 -10.404 -0.571 116
O -440.5 -250.2 42.1 -439.7 -241.9 43.8 2.799 5.526 1.828 26
C 225.8 86.4 70.1 218.0 87.3 61.5 -18.622 -6.788 -9.514 110
C 345.5 98.2 75.1 353.3 103.3 85.7 20.985 6.727 11.246 159
H 481.4 -34.9 -207.0 476.8 -39.7 -196.2 -3.408 1.119 3.387 23
H 232.3 -62.2 -236.2 233.4 -67.8 -239.2 -10.916 -12.468 -29.492 73
H 0.0 -35.3 -193.6 8.2 -33.6 -183.7 1.677 1.552 4.160 29
H -62.1 70.1 99.0 -53.8 65.3 99.2 0.653 -0.555 -1.746 4
H -231.9 -37.6 -134.6 -230.1 -30.1 -137.9 0.225 0.750 0.342 2
H -297.2 62.6 134.9 -292.6 62.5 146.7 2.940 4.384 13.815 88
H -518.3 76.0 36.0 -518.8 84.4 41.1 -7.604 9.434 2.542 48
H -458.4 -18.6 -88.0 -467.5 -16.2 -94.9 -1.015 -0.887 -5.099 21
H -495.7 -112.4 196.6 -496.9 -110.7 193.8 1.499 0.951 0.788 -1
H -617.6 -144.2 76.1 -612.2 -140.8 63.6 4.737 1.873 0.067 16
H -342.1 -235.4 57.4 -345.3 -226.4 53.0 -2.697 -1.004 -0.693 1
H 148.8 109.2 134.0 147.2 124.7 134.0 -1.587 1.647 2.877 14
H 383.8 155.7 179.0 389.5 151.2 175.3 -0.924 -2.417 -4.449 11

Sum of the work: 1468 zJ. Energy above the relaxed shape: 1373 zJ

**N/C=C(/c1ccccc1)C1CC1**

25
positions, relaxed positions, forces, work
N -99.3 -267.7 155.0 -99.3 -267.7 155.0 0.027 0.021 0.003 0
C -118.0 -144.2 94.9 -118.0 -144.2 94.9 -0.016 -0.028 0.035 0
C -18.7 -63.8 52.0 -18.7 -63.8 52.0 0.026 -0.049 0.029 0
C -48.0 70.8 -0.5 -48.0 70.8 -0.5 -0.024 0.089 -0.064 0
C 43.3 175.3 17.7 43.3 175.3 17.7 0.588 -0.334 0.403 0
C 16.4 303.3 -29.2 16.4 303.3 -29.2 2.720 -1.995 1.879 0
C -100.4 320.0 -92.6 -102.5 330.0 -96.3 -2.098 10.070 -3.664 59
C -193.7 226.9 -116.4 -193.7 226.9 -116.4 -1.602 -3.600 0.111 0
C -166.3 98.9 -70.0 -166.3 98.9 -70.0 -0.340 -0.654 -0.023 0
C 122.9 -108.5 65.6 122.9 -108.5 65.6 0.007 0.031 0.006 0
C 218.0 -90.7 -49.1 218.0 -90.7 -49.1 -0.001 0.012 -0.009 0
C 170.5 -228.5 -13.5 170.5 -228.5 -13.5 -0.023 -0.037 -0.009 0
H -176.9 -331.1 147.9 -176.9 -331.1 147.9 -0.003 -0.016 -0.006 0
H -10.6 -311.3 135.8 -10.6 -311.3 135.8 -0.018 0.006 -0.004 0
H -220.9 -110.9 91.8 -220.9 -110.9 91.8 0.008 0.004 -0.006 0
H 136.1 155.9 69.8 136.1 155.9 69.8 0.006 -0.095 0.029 0
H 88.3 382.4 -13.3 88.3 382.4 -13.3 -0.283 0.085 -0.163 0
H -123.3 429.3 -133.2 -123.3 429.3 -133.2 0.772 -3.678 1.367 0
H -285.7 245.6 -170.1 -285.7 245.6 -170.1 0.232 0.273 0.053 0
H -236.4 19.0 -90.1 -236.4 19.0 -90.1 0.017 -0.099 0.035 0
H 166.6 -98.9 164.5 166.6 -98.9 164.5 -0.020 -0.009 -0.014 0
H 320.5 -65.3 -26.8 320.5 -65.3 -26.8 0.003 0.009 -0.001 0
H 177.9 -45.8 -138.7 177.9 -45.8 -138.7 0.011 -0.004 0.006 0
H 240.9 -296.1 32.8 240.9 -296.1 32.8 -0.007 0.000 0.000 0
H 98.9 -274.5 -80.1 98.9 -274.5 -80.1 0.014 -0.002 0.005 0

Sum of the work: 59 zJ. Energy above the relaxed shape: 61 zJ